Computed bonds broken and formed (isolated molecules, 298.15 K, bond dissociation enthalpies in kJ/mol, ±3 kJ/mol):

COC(=O)C1CCC(C(C)=O)C(CN)C1 + F (hydrogen fluoride) → CF (fluoromethane) + CC(=O)C1CCC(C(=O)O)CC1CN: ΔH 23 kJ/mol
  broken: C-O in COC(=O)C1CCC(C(C)=O)C(CN)C1 367, F-H in F (hydrogen fluoride) 570
  formed: C-F in CF (fluoromethane) 461, O-H in CC(=O)C1CCC(C(=O)O)CC1CN 453

COC(=O)C1CCC(Cl)C(SC)C1 + O (water) → COC(=O)O + CSC1CCCCC1Cl: ΔH 0 kJ/mol
  broken: C-C in COC(=O)C1CCC(Cl)C(SC)C1 387, O-H in O (water) 496
  formed: C-O in COC(=O)O 468, C-H in CSC1CCCCC1Cl 415